Computed isomers (gas phase, 298.15 K):

C6H12N2O2 (±0.8 kJ/mol):

isomer: ΔH relative to the lowest isomer listed (kJ/mol)
CC(=O)N[C@H]1CCO[C@H]1N: 0
CC(=O)N[C@H]1CCO[C@@H]1N: 5

C13H11NO2S (±3 kJ/mol):

N#Cc1ccc(C(O)(O)Cc2cccs2)cc1: 0
O=C(CCC(=O)c1cccs1)c1ccncc1: 22
O=C1N[C@H](Oc2ccccc2)[C@H]1c1cccs1: 59
C=C[C@H](S/C=C\C(=O)O)c1ccc(C#N)cc1: 66
O=C(/C=C\[C@H](O)c1ccncc1)c1cccs1: 89
CSc1ccc(-c2ccc([N+](=O)[O-])cc2)cc1: 231
O=[N+]([O-])c1ccc([C@H](S)c2ccccc2)cc1: 244
C=C(C)c1ccc(-c2ccc([N+](=O)[O-])cc2)s1: 276
C/C(=C\c1cccs1)c1ccc([N+](=O)[O-])cc1: 286
O=[N+]([O-])c1ccc(-c2ccc(C3CC3)s2)cc1: 324
O=[N+]([O-])c1ccc([C@H]2C[C@@H]2c2cccs2)cc1: 331
C#C/C=C\S[C@H](C=C)c1ccc([N+](=O)[O-])cc1: 527

C9H12O (±1.9 kJ/mol):

C=C[C@H]1CCC=C1C(C)=O: 0
C=CCCCc1ccco1: 21
C=CCC=C=CCC(C)=O: 128
C#CC[C@H]1CC[C@@H]1C(C)=O: 136